# Computed reaction enthalpies from bond strengths (gas phase, 298.15 K, bond dissociation enthalpies in kJ/mol, ±3 kJ/mol)

O=S(=O)(O)Oc1ccc(C(F)(F)F)cc1 + Cl → O=S(=O)(O)Oc1ccc(C(F)(F)F)c(Cl)c1 + [H][H]: ΔH 80 kJ/mol
  broken: C-H in O=S(=O)(O)Oc1ccc(C(F)(F)F)cc1 480, Cl-H in Cl 431
  formed: C-Cl in O=S(=O)(O)Oc1ccc(C(F)(F)F)c(Cl)c1 396, H-H in [H][H] 435